Enthalpies of isomers, calculated (gas phase, 298.15 K)

C8H8N4O2S (±0.7 kcal/mol):

isomer	enthalpy above the lowest of these (kcal/mol)
O=S(=O)(Nc1ncn[nH]1)c1ccccc1	0.0
Cc1ccc2nnc(S(N)(=O)=O)nc2c1	18.1
Nc1cccc(OCc2nnns2)c1O	27.1
O=C(O)[C@H]1CS[C@H]1/N=C/c1cnncn1	31.6
CCC(=O)N(C#N)c1cnsc1/C=N\O	40.3
O=[N+]([O-])c1nsc(C#CN2CCCC2)n1	107.0

C4H7BClNO2 (±0.19 kcal/mol):

isomer	enthalpy above the lowest of these (kcal/mol)
OB(O)/N=C/C=C/CCl	0.0
OB(O)/N=C\C=C\CCl	1.0
OB(O)/N=C/C=C\CCl	2.2
OB(O)/N=C\C=C/CCl	3.3

C7H16N2S2 (±0.2 kcal/mol):

isomer	enthalpy above the lowest of these (kcal/mol)
CS[C@H]1CSCNC[C@H](N)C1	0.0
CS[C@H]1CSCNC[C@@H](N)C1	3.1

C11H16N2O3Si (±0.3 kcal/mol):

isomer	enthalpy above the lowest of these (kcal/mol)
C[C@H](C(=O)O)[Si](C)(C)c1ccncc1/C=N/O	0.0
C[C@H](C(=O)O)[Si](C)(C)c1ccncc1/C=N\O	6.8